**Calculated conformers of Nc1cccc2ccc(S)cc12 (gas phase, atoms numbered as in the SMILES, hydrogens last, machine-learned potential, ±0.1 kcal/mol)**

conformer: shape | energy above the lowest (kcal/mol)
1: H13-N1-C2-C3 143°; C8-C9-S10-H20 32° | 0.00
2: H13-N1-C2-C3 141°; C8-C9-S10-H20 179° | 0.06